**Conformers of CC[C@@H]1[C@H](CO)[C@@H](N)N[C@@]1(Cl)[N+](=O)[O-], calculated (gas phase, atoms numbered as in the SMILES, hydrogens last, ±0.004 eV)**

conformer  shape                                                                                                                           ΔE (eV)
1          C1-C2-C3-C4 -67°; C3-C4-C5-O6 -52°; C4-C5-O6-H24 -36°; C4-C7-N8-H26 -69°; N9-C10-N12-O13 159°; hydrogen bond O6-H···N9 2.10 Å   0.000
2          C1-C2-C3-C4 -65°; C3-C4-C5-O6 -179°; C4-C5-O6-H24 178°; C4-C7-N8-H26 171°; N9-C10-N12-O13 160°                                  0.012
3          C1-C2-C3-C4 60°; C3-C4-C5-O6 62°; C4-C5-O6-H24 174°; C4-C7-N8-H26 -172°; N9-C10-N12-O13 -8°                                     0.023
4          C1-C2-C3-C4 -76°; C3-C4-C5-O6 -179°; C4-C5-O6-H24 176°; C4-C7-N8-H26 -67°; N9-C10-N12-O13 134°                                  0.025
5          C1-C2-C3-C4 -172°; C3-C4-C5-O6 174°; C4-C5-O6-H24 36°; C4-C7-N8-H26 -173°; N9-C10-N12-O13 134°; hydrogen bond O6-H···N8 2.08 Å  0.030